## Enthalpies of isomers, calculated (isolated molecules, 298.15 K)

### C8H7FN2O2 (±0.6 kcal/mol)

| isomer | ΔH relative to the lowest isomer listed (kcal/mol) |
| --- | --- |
| O=[N+]([O-])c1ccc(C/N=C\F)cc1 | 1.4 |
| O=[N+]([O-])[C@@H]1CN1c1ccc(F)cc1 | 22.6 |
| N=C(CF)c1ccc([N+](=O)[O-])cc1 | 0.0 |

### C8H15NO3 (±0.2 kcal/mol)

| isomer | ΔH relative to the lowest isomer listed (kcal/mol) |
| --- | --- |
| CN(/C=C/CC(=O)O)CCCO | 0.0 |
| CN(/C=C\CC(=O)O)CCCO | 5.2 |

### C16H22N2O3 (±0.3 kcal/mol)

| isomer | ΔH relative to the lowest isomer listed (kcal/mol) |
| --- | --- |
| CO[C@@H]1CCC[C@H](C(=O)Cc2ccccc2NC(C)=O)N1 | 0.3 |
| CO[C@@H]1CCC[C@@H](C(=O)Cc2ccccc2NC(C)=O)N1 | 0.0 |

### C11H9F2N3O2 (±0.8 kcal/mol)

| isomer | ΔH relative to the lowest isomer listed (kcal/mol) |
| --- | --- |
| O=[N+]([O-])C(F)(F)CCc1cnc2ncccc2c1 | 65.1 |
| Nc1cc(C(=O)OCC(F)F)c2nccnc2c1 | 0.0 |
| Oc1cnc(NC(F)F)cc1Oc1cccnc1 | 14.3 |
| O=C(Nc1cnoc1)Nc1ccccc1C(F)F | 27.1 |

### C8H12O2 (±0.2 kcal/mol)

| isomer | ΔH relative to the lowest isomer listed (kcal/mol) |
| --- | --- |
| C=C(/C=C/CC)OC(C)=O | 0.0 |
| C=C(/C=C\CC)OC(C)=O | 2.4 |

### C15H18O (±0.3 kcal/mol)

| isomer | ΔH relative to the lowest isomer listed (kcal/mol) |
| --- | --- |
| Cc1ccc(CC(=O)/C=C\C2CCC2)cc1 | 2.1 |
| Cc1ccc(CC(=O)/C=C/C2CCC2)cc1 | 0.0 |

### C6H9N3O3 (±0.5 kcal/mol)

| isomer | ΔH relative to the lowest isomer listed (kcal/mol) |
| --- | --- |
| CC(=O)NCNC(=O)OCC#N | 0.0 |
| COC(=O)CNC(=O)NCC#N | 6.3 |

### C8H15ClN2O (±0.2 kcal/mol)

| isomer | ΔH relative to the lowest isomer listed (kcal/mol) |
| --- | --- |
| CN(C)[C@@H]1CC[C@H](Cl)[C@@H]1C(N)=O | 4.9 |
| CN(C)[C@@H]1CC[C@H](Cl)[C@H]1C(N)=O | 0.0 |
| CN(C)[C@@H]1CC[C@@H](Cl)[C@H]1C(N)=O | 1.6 |
| CN(C)[C@@H]1CC[C@@H](Cl)[C@@H]1C(N)=O | 0.4 |